A relaxed molecule, computed positions (Å). Atoms in no particular order

atom	x (Å)	y (Å)	z (Å)
N1	1.274	1.282	0.029
C2	1.723	0.347	-1.955
H3	-0.150	1.642	2.066
C4	-0.617	-0.034	0.816
F5	3.277	-0.906	-3.183
H6	2.782	1.984	-1.142
H7	0.134	-1.164	-1.875
C8	-1.766	0.491	2.880
H9	-1.324	-1.793	-0.199
C10	-1.444	-1.146	0.658
C11	2.466	0.180	-3.232
C12	-0.790	0.780	1.939
H13	1.816	0.072	-4.097
C14	0.414	0.282	-0.178
H15	-3.066	-2.306	1.470
F16	3.264	1.265	-3.428
H17	-1.900	1.119	3.748
C18	-2.580	-0.621	2.699
C19	-2.427	-1.445	1.593
C20	0.656	-0.340	-1.425
N21	2.055	1.297	-1.055
Cl22	-3.800	-0.984	3.872

Bonds of each atom but hydrogen, with their lengths:
N1: C14 1.335, N21 1.336
C2: C11 1.487, C20 1.375, N21 1.350
C4: C10 1.395, C12 1.398, C14 1.467
F5: C11 1.356
C8: C12 1.386, H17 1.080, C18 1.390
C10: C4 1.395, H9 1.080, C19 1.389
C11: C2 1.487, F5 1.356, H13 1.087, F16 1.361
C12: H3 1.081, C4 1.398, C8 1.386
C14: N1 1.335, C4 1.467, C20 1.414
F16: C11 1.361
C18: C8 1.390, C19 1.388, Cl22 1.731
C19: C10 1.389, H15 1.079, C18 1.388
C20: C2 1.375, H7 1.074, C14 1.414
N21: N1 1.336, C2 1.350, H6 1.004
Cl22: C18 1.731

Aromatic bonds: N1:C14, N1:N21, C2:C20, C2:N21, C4:C10, C4:C12, C8:C12, C8:C18, C10:C19, C14:C20, C18:C19

SMILES: FC(F)c1cc(-c2ccc(Cl)cc2)n[nH]1

Atoms in the order of the SMILES: F5, C11, F16, C2, C20, C14, C4, C10, C19, C18, Cl22, C8, C12, N1, N21